Geometry, computed (isolated molecules, Å, at the energy minimum)

**C1CS[C@@H]2CS[C@H]3CCNC[C@@]32C1, C10H17NS2**

Rotational constants (GHz): 0.876, 0.619, 0.450

30
C1CS[C@@H]2CS[C@H]3CCNC[C@@]32C1 C10H17NS2
H -0.6146 0.0243 2.0744
C -2.0668 1.4358 -1.7009
H 2.6284 -0.5438 -0.2783
C -1.4930 -2.2608 -0.1867
C -0.6183 1.8579 -1.4265
H -1.2448 -0.8524 -1.6636
H 0.5585 0.1324 -2.0465
C -1.4038 -0.7956 -0.5849
C 0.7501 -1.3858 0.3962
S 0.2065 -2.8228 -0.5731
H 2.8052 -1.8712 0.8749
S -2.8090 0.3299 -0.4523
H -0.6078 2.5559 -0.5893
H 1.9232 -0.6184 2.6913
C 2.1666 -0.0305 1.7933
H 1.2201 1.6793 2.3670
H 0.3810 -1.6594 1.3907
H 1.3459 1.2042 -0.8872
H -2.7062 2.3158 -1.7521
C 0.4003 0.7356 -1.1486
H -1.6973 -2.4256 0.8718
H -2.1356 0.9165 -2.6586
C -0.1082 -0.1729 -0.0200
H -0.2798 2.4238 -2.2977
H 3.1488 0.4159 1.9471
C -0.1665 0.6403 1.2807
H -2.2108 -2.8102 -0.7903
C 2.1969 -1.0067 0.6083
N 1.2101 1.0554 1.5731
H -0.7789 1.5330 1.1874

**CSC(=C=O)C[S@@](C)=O, C5H8O2S2**

Rotational constants (GHz): 1.464, 0.945, 0.699

17
CSC(=C=O)C[S@@](C)=O C5H8O2S2
S -1.1323 0.8992 1.3208
C 0.3943 -1.1560 0.1011
O 2.8697 -0.9688 0.1226
H -1.1159 -0.9630 -3.2979
O -1.7541 1.1919 0.0067
S -0.1821 -1.9260 -1.3717
H 0.2659 0.0039 -2.7451
H 0.2197 2.8145 1.3621
H 0.0386 -0.9418 2.2284
C -0.4687 -0.8039 1.2708
C 0.4444 1.7520 1.3291
H 0.9772 1.5112 0.4106
C -0.6269 -0.5287 -2.4274
H -1.3031 0.1359 -1.8977
C 1.7121 -1.0487 0.1202
H 1.0173 1.4644 2.2098
H -1.3560 -1.4361 1.2576